Electron affinities of radicals (calculated, gas phase, 298.15 K, ±0.4 kcal/mol):

| radical | anion | electron affinity (kcal/mol) |
| --- | --- | --- |
| CS(=O)(=O)[C](O)Cl | CS(=O)(=O)[C-](O)Cl | 47.6 |
| [CH2]S(=O)(=O)C(O)Cl | [CH2-]S(=O)(=O)C(O)Cl | 66.4 |